Geometry, computed (isolated molecules, Å, at the energy minimum)

NCCOC(=O)[C@H](N)C(=O)O, C5H10N2O4

21
NCCOC(=O)[C@H](N)C(=O)O C5H10N2O4
H -2.20 -1.13 -2.56
O 0.22 -1.15 -0.25
N 0.89 0.58 2.82
C 1.22 1.61 0.62
O 1.14 1.68 -0.58
H 0.28 0.40 -2.29
H -1.91 0.12 -1.34
H 1.43 2.31 2.31
O -1.24 -0.39 1.30
H 1.96 -0.28 1.23
C -1.42 -0.65 -1.95
C 1.05 0.29 1.41
H -0.11 0.57 3.04
H -0.77 0.47 -3.52
H -1.61 -2.12 -0.37
C -0.86 -1.71 -1.04
H 1.33 -0.12 3.39
C -0.13 -0.46 0.82
H -0.38 -2.50 -1.61
O 1.48 2.65 1.40
N -0.37 -0.15 -2.83

Rotational constants (GHz): 1.776, 0.787, 0.607

NCCOC(=O)[C@H](N)Cc1ccccc1, C11H16N2O2

31
NCCOC(=O)[C@H](N)Cc1ccccc1 C11H16N2O2
H -1.03 -3.82 0.95
C 0.12 1.87 -0.22
H -0.42 1.07 2.14
C 0.39 1.55 -1.68
H 1.37 0.39 3.77
O -0.76 2.61 0.15
C 0.02 -2.85 -0.66
H -2.63 -1.94 1.25
O 0.93 1.20 0.60
H 0.86 -1.67 -2.24
H 1.13 3.34 -2.31
H 1.39 -1.19 1.32
C -1.86 -1.88 0.49
H -0.44 0.31 -3.20
C -0.79 -0.66 -1.31
H 0.82 2.32 2.33
H -1.64 1.10 -2.17
C -0.97 -2.94 0.32
N 0.36 2.73 -2.54
H 2.57 0.54 2.50
C -1.77 -0.76 -0.32
H 1.37 1.08 -1.75
H -0.49 3.25 -2.34
C -0.68 0.57 -2.17
C 0.10 -1.73 -1.47
N 1.30 -1.10 2.32
C 0.63 1.29 2.00
H 0.71 -3.67 -0.80
H 0.35 -1.37 2.54
C 1.52 0.29 2.70
H -2.47 0.06 -0.19

Rotational constants (GHz): 0.718, 0.562, 0.386